**Conformers (computed, gas phase, atoms numbered as in the SMILES, hydrogens last, ±0.1 kcal/mol)**

C#C[C@H]1CCC=C[C@@H]1C(F)F

conformer	shape	relative energy (kcal/mol)
1	C7-C8-C9-F10 -58°	0.00
2	C7-C8-C9-F10 175°	0.95
3	C7-C8-C9-F10 56°	1.82
4	C7-C8-C9-F10 58°	2.03

C#C[C@H]1CCC=C[C@H]1C(N)=O

conformer	shape	relative energy (kcal/mol)
1	C7-C8-C9-N10 23°; C8-C9-N10-H21 19°	0.00
2	C7-C8-C9-N10 -137°; C8-C9-N10-H21 -168°	0.82
3	C7-C8-C9-N10 133°; C8-C9-N10-H21 -175°	0.98
4	C7-C8-C9-N10 43°; C8-C9-N10-H21 -173°	1.81

C#C[C@H]1CCC=C[C@H]1[C@H]1CO1

conformer	shape	relative energy (kcal/mol)
1	C7-C8-C9-C10 -144°	0.00
2	C7-C8-C9-C10 -140°	0.25
3	C7-C8-C9-C10 118°	2.48
4	C7-C8-C9-C10 -43°	2.66
5	C7-C8-C9-C10 123°	4.04

C#C[C@H]1CCC=C[C@H]1[C@@H]1CO1

conformer	shape	relative energy (kcal/mol)
1	C7-C8-C9-C10 -93°	0.00
2	C7-C8-C9-C10 28°	0.16
3	C7-C8-C9-C10 29°	0.58
4	C7-C8-C9-C10 -76°	1.51
5	C7-C8-C9-C10 138°	4.01

C#C[C@H]1CCC=C[C@@H]1[C@@H]1CO1

conformer	shape	relative energy (kcal/mol)
1	C7-C8-C9-C10 142°	0.00
2	C7-C8-C9-C10 18°	1.48
3	C7-C8-C9-C10 16°	1.51
4	C7-C8-C9-C10 142°	1.54
5	C7-C8-C9-C10 -110°	2.18

C#C[C@H]1CCC=C[C@H]1C=C

conformer	shape	relative energy (kcal/mol)
1	C7-C8-C9-C10 12°	0.00
2	C7-C8-C9-C10 -119°	0.38
3	C7-C8-C9-C10 13°	1.36
4	C7-C8-C9-C10 138°	2.29
5	C7-C8-C9-C10 124°	3.20